Conformers (calculated, isolated molecules, atoms numbered as in the SMILES, hydrogens last, from a machine-learned potential, ±0.4 kJ/mol)

NCC#Cc1ccc([N+](=O)[O-])cc1

conformer,shape,relative energy (kJ/mol)
1,H14-N1-C2-C3 58°; C7-C8-N9-O10 1°,0.0
2,H14-N1-C2-C3 178°; C7-C8-N9-O10 0°,5.3

CCCC(=O)c1cccc2c1CCCCC[C@@H]2C

conformer,shape,relative energy (kJ/mol)
1,C1-C2-C3-C4 -178°; C2-C3-C4-O5 -10°; C3-C4-C6-C7 36°,0.0
2,C1-C2-C3-C4 177°; C2-C3-C4-O5 -116°; C3-C4-C6-C7 42°,0.9
3,C1-C2-C3-C4 -70°; C2-C3-C4-O5 -16°; C3-C4-C6-C7 93°,5.7
4,C1-C2-C3-C4 -63°; C2-C3-C4-O5 97°; C3-C4-C6-C7 -1°,9.8